Conformers (computed, gas phase, atoms numbered as in the SMILES, hydrogens last, ±0.004 eV):

CC(=O)Oc1cc(C2CC2)on1:

conformer: shape, ΔE (eV)
1: C1-C2-O4-C5 -180°; C2-O4-C5-C6 10°; C6-C7-C8-C9 145°, 0.000
2: C1-C2-O4-C5 -180°; C2-O4-C5-C6 -24°; C6-C7-C8-C9 7°, 0.035
3: C1-C2-O4-C5 180°; C2-O4-C5-C6 0°; C6-C7-C8-C9 34°, 0.036
4: C1-C2-O4-C5 -180°; C2-O4-C5-C6 11°; C6-C7-C8-C9 144°, 0.084
5: C1-C2-O4-C5 14°; C2-O4-C5-C6 -137°; C6-C7-C8-C9 -146°, 0.153

COB(O)[C@H]1[C@](N/C=C/NC(C)=O)([N+](=O)[O-])[C@@]1(C)S:

1: C1-O2-B3-O4 3°; O2-B3-O4-H23 179°; O2-B3-C5-C6 117°; C5-C6-N7-C8 -73°; C6-N7-C8-C9 3°, 0.000
2: C1-O2-B3-O4 -1°; O2-B3-O4-H23 -179°; O2-B3-C5-C6 163°; C5-C6-N7-C8 -88°; C6-N7-C8-C9 -128°, 0.028
3: C1-O2-B3-O4 176°; O2-B3-O4-H23 -176°; O2-B3-C5-C6 135°; C5-C6-N7-C8 -76°; C6-N7-C8-C9 7°, 0.128
4: C1-O2-B3-O4 4°; O2-B3-O4-H23 -178°; O2-B3-C5-C6 28°; C5-C6-N7-C8 131°; C6-N7-C8-C9 -156°; hydrogen bond N7-H···O2 2.07 Å, 0.160
5: C1-O2-B3-O4 -3°; O2-B3-O4-H23 -180°; O2-B3-C5-C6 -65°; C5-C6-N7-C8 -61°; C6-N7-C8-C9 129°, 0.187